Reaction thermochemistry, calculated (gas phase, 298.15 K, from a machine-learned potential, ±0.7 kcal/mol)

reaction: reaction enthalpy (kcal/mol); Gibbs energy of reaction (kcal/mol); log10 K
c1cnccn1 + O[N+](=O)[O-] = O=[N+]([O-])c1cnccn1 + O: -26.2; -25.8; 18.9
c1cnccn1 + ClCl = Clc1cnccn1 + Cl: -29.9; -30.3; 22.2
Brc1ncccc1Cc1ccccc1 + ClCl = Clc1ccc(Cc2cccnc2Br)cc1 + Cl: -29.2; -28.4; 20.8
Brc1ncccc1Cc1ccccc1 + Cl = Clc1ncccc1Cc1ccccc1 + Br: 0.6; 0.5; -0.4
C#Cc1cccnc1-c1ccccc1 + ClCl = C#Cc1cccnc1-c1cccc(Cl)c1 + Cl: -29.6; -29.0; 21.2
C#Cc1cccnc1-c1ccccc1 + [H][H] = C=Cc1cccnc1-c1ccccc1: -41.0; -32.0; 23.5
C#Cc1cccnc1Br + [H][H] = C=Cc1cccnc1Br: -41.8; -33.0; 24.2
C#Cc1cccnc1Br + ClCl = C#Cc1c(Cl)ccnc1Br + Cl: -27.7; -27.2; 19.9